## Computed molecules in contact (isolated molecules, best geometry found, against the relaxed molecules far apart, machine-learned potential, ±0.1 kcal/mol)

| pair | energy gained on contact (kcal/mol) |
| --- | --- |
| C=C(F)C1CC1 with CSC (dimethyl sulfide) | 3.7 |
| C=C(O)CSC with CN(C)C (trimethylamine) | 4.8 |
| CC#N (acetonitrile) with C1CO1 (ethylene oxide) | 5.2 |
| CO[C@@H](F)Cl with CNC(C)=O (N-methylacetamide) | 5.6 |
| CO[SiH2]OCF with CC(N)=O (acetamide) | 5.9 |
| CC[C@@H](O)Br with C=O (formaldehyde) | 8.3 |
| C[O-] (methoxide) with CC(C)C (isobutane) | 11.6 |
| NC(N)=[NH2+] (guanidinium) with C=CC=O (acrolein) | 22.0 |

22
C=C(F)C1CC1 and CSC, energy gained on contact 3.7 kcal/mol
C 1.059 1.449 -1.975
C 0.180 0.650 -1.385
F 0.086 -0.636 -1.809
C -0.763 0.933 -0.296
C -2.153 1.408 -0.644
C -1.174 2.342 0.004
H 1.665 1.091 -2.792
H 1.171 2.465 -1.635
H -0.694 0.250 0.542
H -2.969 1.026 -0.051
H -2.371 1.564 -1.690
H -0.761 3.130 -0.607
H -1.324 2.598 1.041
C -0.034 -2.961 0.889
S 0.220 -1.756 2.201
C 1.798 -1.089 1.651
H -0.076 -2.471 -0.081
H -0.982 -3.456 1.083
H 0.762 -3.704 0.896
H 2.089 -0.316 2.358
H 2.559 -1.867 1.641
H 1.710 -0.648 0.659

13
CC#N and C1CO1, energy gained on contact 5.2 kcal/mol
C -1.628 -0.763 -1.391
C -0.198 -1.039 -1.447
N 0.938 -1.251 -1.482
H -1.806 -0.023 -0.615
H -1.971 -0.386 -2.350
H -2.170 -1.675 -1.154
C 0.920 0.151 1.644
C 1.140 1.311 0.787
O -0.183 0.812 1.015
H 1.141 -0.831 1.251
H 0.960 0.269 2.719
H 1.340 2.274 1.238
H 1.516 1.151 -0.214